Computed tautomers (isolated molecules, 298.15 K, ±1.5 kJ/mol):

tautomer A: tautomer B, ΔH (A to B) (kJ/mol), ΔG (A to B) (kJ/mol), B at equilibrium (%)
CP(C)C=CC=CS: CP(C)C=CCC=S, 26.7, 26.9, <1
N#CC=CC=CN: N#CC=CCC=N, 28.3, 26.5, <1